# Conformers, computed (gas phase, atoms numbered as in the SMILES, hydrogens last, machine-learned potential, ±0.4 kJ/mol)

## COC(=O)c1ccnc(SC)n1

conformer	shape	ΔE (kJ/mol)
1	C1-O2-C3-O4 0°; O2-C3-C5-C6 -180°; N8-C9-S10-C11 -180°	0.0
2	C1-O2-C3-O4 0°; O2-C3-C5-C6 180°; N8-C9-S10-C11 0°	1.4
3	C1-O2-C3-O4 0°; O2-C3-C5-C6 -1°; N8-C9-S10-C11 180°	3.7
4	C1-O2-C3-O4 0°; O2-C3-C5-C6 1°; N8-C9-S10-C11 1°	7.2

## COC(=O)c1nccc(-c2ccccc2)n1

conformer	shape	ΔE (kJ/mol)
1	C1-O2-C3-O4 0°; O2-C3-C5-N6 5°; C8-C9-C10-C11 164°	0.0
2	C1-O2-C3-O4 0°; O2-C3-C5-N6 -179°; C8-C9-C10-C11 -19°	1.0
3	C1-O2-C3-O4 176°; O2-C3-C5-N6 -68°; C8-C9-C10-C11 -159°	25.2

## COC(=O)c1nccc(C(C)(C)C)n1

conformer	shape	ΔE (kJ/mol)
1	C1-O2-C3-O4 0°; O2-C3-C5-N6 0°; C8-C9-C10-C11 0°	0.0
2	C1-O2-C3-O4 0°; O2-C3-C5-N6 -179°; C8-C9-C10-C11 0°	0.9
3	C1-O2-C3-O4 0°; O2-C3-C5-N6 -1°; C8-C9-C10-C11 -180°	4.2
4	C1-O2-C3-O4 0°; O2-C3-C5-N6 180°; C8-C9-C10-C11 180°	4.9

## COC(=O)c1nccc(C(F)(F)F)n1

conformer	shape	ΔE (kJ/mol)
1	C1-O2-C3-O4 0°; O2-C3-C5-N6 174°; C8-C9-C10-F11 -119°	0.0
2	C1-O2-C3-O4 0°; O2-C3-C5-N6 33°; C8-C9-C10-F11 2°	0.6
3	C1-O2-C3-O4 0°; O2-C3-C5-N6 5°; C8-C9-C10-F11 -120°	0.8

## COC(=O)c1nccc(Cc2ccccc2)n1

conformer	shape	ΔE (kJ/mol)
1	C1-O2-C3-O4 0°; O2-C3-C5-N6 16°; C8-C9-C10-C11 93°; C9-C10-C11-C12 64°	0.0
2	C1-O2-C3-O4 0°; O2-C3-C5-N6 0°; C8-C9-C10-C11 97°; C9-C10-C11-C12 -109°	0.3
3	C1-O2-C3-O4 0°; O2-C3-C5-N6 3°; C8-C9-C10-C11 -18°; C9-C10-C11-C12 -80°	0.7
4	C1-O2-C3-O4 0°; O2-C3-C5-N6 180°; C8-C9-C10-C11 -93°; C9-C10-C11-C12 109°	1.4
5	C1-O2-C3-O4 0°; O2-C3-C5-N6 -3°; C8-C9-C10-C11 -65°; C9-C10-C11-C12 -68°	1.7

## COC(=O)c1nccc(Cl)n1

conformer	shape	ΔE (kJ/mol)
1	C1-O2-C3-O4 0°; O2-C3-C5-N6 180°	0.0
2	C1-O2-C3-O4 0°; O2-C3-C5-N6 -1°	0.2